Geometry and vibrations (computed, isolated molecules, Å, at the energy minimum)

**Nc1ccc(CC(=O)C[N+](=O)[O-])cc1, C9H10N2O3**

Harmonic vibrations (cm^-1): 19, 39, 54, 58, 76, 146, 189, 289, 296, 322, 374, 401, 417, 429, 447, 501, 518, 577, 612, 627, 651, 728, 747, 782, 815, 834, 845, 858, 936, 956, 968, 978, 992, 1034, 1091, 1144, 1158, 1202, 1220, 1227, 1273, 1310, 1314, 1332, 1346, 1361, 1410, 1450, 1469, 1476, 1560, 1610, 1632, 1658, 1676, 1771, 3071, 3102, 3128, 3165, 3170, 3172, 3182, 3186, 3571, 3675
Zero-point energy: 116.7 kcal/mol
Entropy at 298.15 K (vibrations below 60 cm^-1 counted as 60): 479.4 J/(mol K)
Rotational constants (GHz): 1.156, 0.474, 0.389

24
C9H10N2O3
N 1.683 1.535 -3.113
C 0.981 0.756 -2.195
C -0.409 0.863 -2.090
C -1.098 0.131 -1.136
C -0.429 -0.728 -0.261
C -1.199 -1.480 0.795
C -1.722 -0.542 1.858
O -2.888 -0.480 2.167
C -0.769 0.469 2.494
N 0.607 -0.050 2.727
O 0.702 -1.206 3.120
O 1.540 0.713 2.550
C 0.955 -0.827 -0.369
C 1.655 -0.097 -1.321
H 1.151 1.812 -3.921
H 2.584 1.169 -3.371
H -0.946 1.523 -2.758
H -2.175 0.223 -1.073
H -0.557 -2.220 1.273
H -2.067 -1.990 0.379
H -0.669 1.346 1.861
H -1.161 0.748 3.468
H 1.499 -1.482 0.300
H 2.732 -0.186 -1.383

**Nc1ccc(CC(=O)C[SiH3])cc1, C9H13NOSi**

Harmonic vibrations (cm^-1): 38, 50, 61, 90, 135, 164, 195, 269, 282, 332, 386, 404, 415, 462, 501, 521, 549, 606, 623, 625, 652, 732, 740, 805, 829, 834, 855, 865, 880, 941, 947, 953, 961, 973, 977, 1034, 1070, 1100, 1145, 1154, 1184, 1200, 1227, 1276, 1304, 1308, 1345, 1359, 1446, 1472, 1477, 1559, 1632, 1657, 1675, 1754, 2245, 2264, 2270, 3049, 3052, 3115, 3118, 3166, 3168, 3182, 3185, 3569, 3671
Zero-point energy: 124.5 kcal/mol
Entropy at 298.15 K (vibrations below 60 cm^-1 counted as 60): 466.9 J/(mol K)
Rotational constants (GHz): 1.391, 0.529, 0.470

25
C9H13NOSi
N 1.223 2.692 -2.414
C 0.881 1.496 -1.782
C -0.419 0.991 -1.871
C -0.744 -0.224 -1.289
C 0.213 -0.977 -0.606
C -0.183 -2.262 0.073
C -1.122 -1.975 1.232
O -2.262 -2.388 1.238
C -0.596 -1.113 2.348
Si -1.022 0.717 2.149
C 1.509 -0.473 -0.529
C 1.844 0.745 -1.107
H 2.019 3.159 -2.014
H 0.453 3.327 -2.544
H -1.175 1.555 -2.401
H -1.759 -0.594 -1.359
H -0.701 -2.934 -0.609
H 0.706 -2.767 0.457
H 0.488 -1.202 2.443
H -1.068 -1.445 3.273
H -0.066 1.400 1.260
H -2.391 0.850 1.617
H -0.958 1.344 3.485
H 2.272 -1.038 -0.008
H 2.859 1.114 -1.041

**Nc1ccc(CC(=O)Cc2cccs2)cc1, C13H13NOS**

Harmonic vibrations (cm^-1): 14, 31, 46, 56, 70, 83, 154, 244, 272, 280, 305, 342, 392, 397, 417, 433, 484, 509, 533, 578, 582, 629, 640, 651, 700, 711, 724, 760, 787, 808, 832, 840, 849, 858, 869, 915, 945, 948, 973, 976, 1035, 1060, 1091, 1096, 1135, 1142, 1153, 1201, 1205, 1226, 1261, 1289, 1305, 1308, 1310, 1344, 1361, 1396, 1462, 1468, 1474, 1482, 1559, 1580, 1632, 1658, 1675, 1764, 3052, 3056, 3114, 3116, 3165, 3168, 3182, 3185, 3206, 3223, 3255, 3567, 3670
Zero-point energy: 144.8 kcal/mol
Entropy at 298.15 K (vibrations below 60 cm^-1 counted as 60): 513.5 J/(mol K)
Rotational constants (GHz): 0.871, 0.285, 0.233

29
C13H13NOS
N -2.742 -3.566 0.138
C -1.759 -2.669 -0.285
C -2.078 -1.338 -0.560
C -1.085 -0.435 -0.917
C 0.247 -0.828 -1.016
C 1.338 0.149 -1.376
C 2.372 0.239 -0.271
O 3.529 -0.071 -0.450
C 1.889 0.700 1.099
C 1.128 1.986 1.051
C -0.200 2.195 1.301
C -0.597 3.549 1.113
C 0.440 4.343 0.715
S 1.897 3.453 0.577
C 0.559 -2.161 -0.742
C -0.425 -3.069 -0.381
H -2.526 -4.531 -0.042
H -3.672 -3.337 -0.171
H -3.107 -1.010 -0.489
H -1.352 0.594 -1.119
H 0.905 1.138 -1.534
H 1.861 -0.151 -2.283
H 2.764 0.767 1.743
H 1.226 -0.072 1.496
H -0.866 1.401 1.605
H -1.600 3.914 1.269
H 0.429 5.399 0.509
H 1.587 -2.493 -0.812
H -0.159 -4.097 -0.167

**O=C(CB(O)O)C[N+](=O)[O-], C3H6BNO5**

Harmonic vibrations (cm^-1): 25, 55, 74, 84, 130, 231, 275, 342, 411, 464, 471, 497, 589, 609, 674, 747, 780, 804, 831, 913, 962, 973, 1034, 1085, 1102, 1143, 1229, 1279, 1363, 1384, 1411, 1440, 1447, 1471, 1626, 1774, 3024, 3095, 3104, 3164, 3734, 3852
Zero-point energy: 71.1 kcal/mol
Entropy at 298.15 K (vibrations below 60 cm^-1 counted as 60): 423.4 J/(mol K)
Rotational constants (GHz): 3.622, 0.586, 0.559

16
C3H6BNO5
O -1.475 -0.162 -0.344
C -0.418 -0.200 0.245
C 0.615 0.883 0.164
B 0.700 1.610 -1.249
O -0.325 1.619 -2.129
O 1.858 2.261 -1.532
C -0.068 -1.375 1.143
N -1.199 -2.332 1.192
O -1.207 -3.222 0.359
O -2.049 -2.136 2.045
H 0.309 1.646 0.889
H 1.591 0.530 0.497
H -1.073 1.106 -1.797
H 1.820 2.698 -2.386
H 0.798 -1.899 0.747
H 0.121 -1.027 2.155